Electron affinities of radicals (computed, gas phase, 298.15 K, machine-learned potential, ±0.019 eV)

radical	anion	electron affinity (eV)
N#C[C](O)CCCO	N#C[C-](O)CCCO	1.072
N#C[C](O)C[SiH3]	N#C[C-](O)C[SiH3]	1.186
N#C[C](O)CF	N#C[C-](O)CF	1.818
NC(=O)[C](O)C[N+](=O)[O-]	NC(=O)[C-](O)C[N+](=O)[O-]	1.825
[NH]C(O)CCO	[NH-]C(O)CCO	1.990
NC(=O)[CH]C(N)O	NC(=O)[CH-]C(N)O	2.010
CSCC[O]	CSCC[O-]	2.117
[NH]C(O)CC(N)=O	[NH-]C(O)CC(N)=O	2.155
CSCC(O)[CH]C(=O)O	CSCC(O)[CH-]C(=O)O	2.352
NC(=O)[CH]C(O)F	NC(=O)[CH-]C(O)F	2.400
C[Si](C)(C)CC([O])O	C[Si](C)(C)CC([O-])O	2.591
NC([O])CBr	NC([O-])CBr	2.620
NC(O)CC[O]	NC(O)CC[O-]	2.701
NC([O])CCO	NC([O-])CCO	2.743
NC(=O)CC(N)[O]	NC(=O)CC(N)[O-]	2.936
NC(=O)C([O])C[N+](=O)[O-]	NC(=O)C([O-])C[N+](=O)[O-]	3.194
N#CC([O])CF	N#CC([O-])CF	3.217
[NH]C(=O)CC(N)O	[NH-]C(=O)CC(N)O	3.351
N#CC([O])CBr	N#CC([O-])CBr	3.419
NC(=O)CC([O])F	NC(=O)CC([O-])F	3.421
N#CC([O])CCCO	N#CC([O-])CCCO	3.446
[NH]C(=O)CC(O)F	[NH-]C(=O)CC(O)F	3.622
[NH]C(=O)C(O)C[N+](=O)[O-]	[NH-]C(=O)C(O)C[N+](=O)[O-]	3.928
CSCC(O)CC([O])=O	CSCC(O)CC(=O)[O-]	3.935